**Calculated isomers of C9H12O3 (gas phase, 298.15 K, ±0.01 eV)**

isomer                             ΔH relative to the lowest isomer listed (eV)
CC(=O)C[C@@H]1C[C@@H]1/C=C\C(=O)O  0.074
CC(=O)C[C@@H]1C[C@H]1/C=C/C(=O)O   0.052
CC(=O)C[C@@H]1C[C@H]1/C=C\C(=O)O   0.028
CC(=O)C[C@@H]1C[C@@H]1/C=C/C(=O)O  0.000